**Bonds broken and formed, calculated (gas phase, 298.15 K, bond dissociation enthalpies in kJ/mol, ±2 kJ/mol)**

CON1CCC(CO)C1 + chlorine, ClCl -> hydrogen chloride, Cl + CON1CCC(C(O)Cl)C1; broken H-C in CON1CCC(CO)C1 388, Cl-Cl in chlorine, ClCl 242; formed H-Cl in hydrogen chloride, Cl 431, C-Cl in CON1CCC(C(O)Cl)C1 340; ΔH 630 - 771 = -141 kJ/mol

Cn1cnnc1 + hydrogen peroxide, OO -> water, O + OCn1cnnc1; broken H-C in Cn1cnnc1 400, O-O in hydrogen peroxide, OO 210; formed H-O in water, O 496, C-O in OCn1cnnc1 381; ΔH 610 - 877 = -267 kJ/mol

O=CCc1ccc2cc(F)cnc2n1 + hydrogen peroxide, OO -> O=C(O)Cc1ccc2cc(F)cnc2n1 + water, O; broken C-H in O=CCc1ccc2cc(F)cnc2n1 374, O-O in hydrogen peroxide, OO 210; formed C-O in O=C(O)Cc1ccc2cc(F)cnc2n1 462, H-O in water, O 496; ΔH 584 - 958 = -374 kJ/mol